**Conformers (calculated, gas phase, atoms numbered as in the SMILES, hydrogens last, ±0.1 kcal/mol)**

**Cc1ccc([C@@H]2COC(=O)[C@H]2Cl)cc1**

conformer	shape	relative energy (kcal/mol)
1	C4-C5-C6-C7 32°	0.00
2	C4-C5-C6-C7 55°	0.36
3	C4-C5-C6-C7 119°	1.06

**Cc1ccc([C@@H]2COC(=O)[C@H]2P(C)C)cc1**

conformer	shape	relative energy (kcal/mol)
1	C4-C5-C6-C7 -140°; C9-C11-P12-C13 -63°	0.00
2	C4-C5-C6-C7 64°; C9-C11-P12-C13 -172°	0.23
3	C4-C5-C6-C7 -140°; C9-C11-P12-C13 -169°	0.26
4	C4-C5-C6-C7 76°; C9-C11-P12-C13 -167°	0.46
5	C4-C5-C6-C7 61°; C9-C11-P12-C13 37°	0.56

**N#C[C@@H]1C(=O)OC[C@@H]1Br**

conformer	shape	relative energy (kcal/mol)
1	differs in other angles	0.00
2	differs in other angles	0.04

**N#C[C@@H]1C(=O)OC[C@H]1Br**

conformer	shape	relative energy (kcal/mol)
1	differs in other angles	0.00
2	differs in other angles	0.03